Bond lengths and angles, calculated (isolated molecules, atoms numbered as in the SMILES, hydrogens last):

**Brc1ccc(Cc2ccccc2)[nH]1**

bond: length (Å)
Br1-C2: 1.862
C2:C3: 1.368
C3:C4: 1.426
C4:C5: 1.374
C5-C6: 1.496
C6-C7: 1.509
C7:C8: 1.397
C8:C9: 1.388
C9:C10: 1.393
C10:C11: 1.388
C11:C12: 1.394
C5:N13: 1.374
N13:C2: 1.366
C12:C7: 1.392
C3-H14: 1.075
C4-H15: 1.077
C6-H16: 1.092
C6-H17: 1.090
C8-H18: 1.083
C9-H19: 1.081
C10-H20: 1.081
C11-H21: 1.081
C12-H22: 1.083
N13-H23: 1.005

angle: value (degrees)
Br1-C2-C3: 130.5
Br1-C2-N13: 120.5
C3-C2-N13: 109.1
C2-C3-C4: 106.2
C3-C4-C5: 108.1
C4-C5-C6: 131.6
C4-C5-N13: 107.4
C6-C5-N13: 121.1
C5-C6-C7: 112.3
C6-C7-C8: 120.3
C6-C7-C12: 120.8
C8-C7-C12: 118.8
C7-C8-C9: 120.6
C8-C9-C10: 120.2

**C#CCc1ccc(-c2ccc(C#N)cc2)[nH]1**

bond: length (Å)
C1#C2: 1.205
C2-C3: 1.462
C3-C4: 1.501
C4:C5: 1.377
C5:C6: 1.416
C6:C7: 1.382
C7-C8: 1.454
C8:C9: 1.400
C9:C10: 1.386
C10:C11: 1.395
C11-C12: 1.433
C12#N13: 1.159
C11:C14: 1.398
C14:C15: 1.383
C7:N16: 1.375
N16:C4: 1.364
C15:C8: 1.401
C1-H17: 1.062
C3-H18: 1.090
C3-H19: 1.092
C5-H20: 1.077
C6-H21: 1.076
C9-H22: 1.081
C10-H23: 1.080
C14-H24: 1.080
C15-H25: 1.080
N16-H26: 1.005

angle: value (degrees)
C1-C2-C3: 177.4
C2-C3-C4: 112.3
C3-C4-C5: 130.8
C3-C4-N16: 121.5
C5-C4-N16: 107.7
C4-C5-C6: 107.3
C5-C6-C7: 107.8
C6-C7-C8: 130.8
C6-C7-N16: 106.9
C8-C7-N16: 122.3
C7-C8-C9: 121.5
C7-C8-C15: 120.1
C9-C8-C15: 118.3
C8-C9-C10: 121.0

**C#CCc1ccc(B(O)O)[nH]1**

bond: length (Å)
C1#C2: 1.205
C2-C3: 1.462
C3-C4: 1.501
C4:C5: 1.381
C5:C6: 1.413
C6:C7: 1.387
C7-B8: 1.538
B8-O9: 1.367
B8-O10: 1.366
C7:N11: 1.377
N11:C4: 1.356
C1-H12: 1.062
C3-H13: 1.090
C3-H14: 1.092
C5-H15: 1.077
C6-H16: 1.078
O9-H17: 0.957
O10-H18: 0.959
N11-H19: 1.006

angle: value (degrees)
C1-C2-C3: 177.7
C2-C3-C4: 112.6
C3-C4-C5: 130.1
C3-C4-N11: 122.2
C5-C4-N11: 107.7
C4-C5-C6: 107.0
C5-C6-C7: 108.4
C6-C7-B8: 132.8
C6-C7-N11: 106.0
B8-C7-N11: 121.3
C7-B8-O9: 124.1
C7-B8-O10: 117.7
O9-B8-O10: 118.3
C7-N11-C4: 111.0